## Isomers (calculated, gas phase, 298.15 K)

### C12H15NO2 (±0.7 kcal/mol)

isomer: relative enthalpy (kcal/mol)
O=C(O)N1CC[C@@H](Cc2ccccc2)C1: 0.0
O=C(O)C1CCN(c2ccccc2)CC1: 9.9
CC(=O)N1CCO[C@@H](c2ccccc2)C1: 21.1
O=CN1CCO[C@@H](Cc2ccccc2)C1: 23.3
CC(=O)[C@@H]1CN(c2ccccc2)CCO1: 37.0
O=C[C@@H]1CN(Cc2ccccc2)CCO1: 44.9

### C9H8F3NO (±0.2 kcal/mol)

O[C@@H](/C=C/C(F)(F)F)c1ccncc1: 0.0
O[C@@H](/C=C\C(F)(F)F)c1ccncc1: 2.3

### C13H23N (±0.2 kcal/mol)

C1CC[C@@H]2C[C@@H]3CCC[C@H]3C[C@H]2NC1: 0.0
C1CC[C@@H]2C[C@@H]3CCC[C@@H]3C[C@H]2NC1: 0.5
C1CC[C@@H]2C[C@@H]3CCC[C@@H]3C[C@@H]2NC1: 1.6
C1CC[C@@H]2C[C@H]3CCC[C@@H]3C[C@@H]2NC1: 3.7

### C20H30 (±0.3 kcal/mol)

c1ccc(CCC[C@@]23CCCCC[C@H]2CCCC3)cc1: 0.0
c1ccc(CCC[C@@]23CCCCC[C@@H]2CCCC3)cc1: 1.3

### C12H20N4O3S2 (±0.3 kcal/mol)

Nc1nc(S(=O)(=O)N[C@@H]2CC[C@H]3CCCN[C@@H]3CO2)cs1: 0.0
Nc1nc(S(=O)(=O)N[C@@H]2CC[C@@H]3CCCN[C@H]3CO2)cs1: 0.4
Nc1nc(S(=O)(=O)N[C@@H]2CC[C@H]3CCCN[C@H]3CO2)cs1: 2.1
Nc1nc(S(=O)(=O)N[C@@H]2CC[C@@H]3CCCN[C@@H]3CO2)cs1: 5.2

### C13H21NO (±0.2 kcal/mol)

O=C(C[C@@]12CCC[C@@H]1CC2)[C@H]1CCCN1: 0.0
O=C(C[C@@]12CCC[C@@H]1CC2)[C@@H]1CCCN1: 0.1
O=C(C[C@@]12CCC[C@H]1CC2)[C@@H]1CCCN1: 23.9

### C5H10N2O4S (±0.2 kcal/mol)

NS(=O)(=O)[C@@H]1NCC[C@@H]1C(=O)O: 0.0
NS(=O)(=O)[C@@H]1NCC[C@H]1C(=O)O: 0.0

### C10H12O (±0.2 kcal/mol)

C=C[C@@H]1CC[C@H]1c1ccco1: 0.0
C=C[C@@H]1CC[C@@H]1c1ccco1: 1.6